Computed bonds broken and formed (isolated molecules, 298.15 K, bond dissociation enthalpies in kJ/mol, from a machine-learned potential, ±1.9 kJ/mol)

C=C(O)CCCO + hydrogen chloride, Cl → C=C(O)CCCCl + water, O: ΔH -26.0 kJ/mol
  broken: C-O in C=C(O)CCCO 398.2, Cl-H in hydrogen chloride, Cl 431.1
  formed: C-Cl in C=C(O)CCCCl 358.9, O-H in water, O 496.4